Bond dissociation enthalpies (calculated, isolated molecules, 298.15 K, some bonds left out, from a machine-learned potential, ±0.6 kcal/mol)

**CCc1coc([N+](=O)[O-])n1**

bond: radicals formed; bond dissociation enthalpy (kcal/mol)
- C-H: CCc1[c]oc([N+](=O)[O-])n1 + [H] (hydrogen atom); 121.9
- C-C: [CH2]C (ethyl radical) + O=[N+]([O-])c1n[c]co1; 112.4
- C-H: [CH2]Cc1coc([N+](=O)[O-])n1 + [H] (hydrogen atom); 102.1
- C-H: C[CH]c1coc([N+](=O)[O-])n1 + [H] (hydrogen atom); 89.1
- C-C: [CH3] (methyl radical) + [CH2]c1coc([N+](=O)[O-])n1; 80.3
- C-N: CCc1co[c]n1 + O=[N+][O-]; 68.7

**COc1ccc(N2CC2Oc2ccccc2)cc1**

- C-H: COc1c[c]c(N2CC2Oc2ccccc2)cc1 + [H] (hydrogen atom); 113.4
- C-H: COc1ccc(N2CC2Oc2cc[c]cc2)cc1 + [H] (hydrogen atom); 113.2
- C-H: COc1[c]cc(N2CC2Oc2ccccc2)cc1 + [H] (hydrogen atom); 112.5
- C-H: COc1ccc(N2CC2Oc2c[c]ccc2)cc1 + [H] (hydrogen atom); 112.5
- C-H: COc1ccc(N2CC2Oc2[c]cccc2)cc1 + [H] (hydrogen atom); 112.1
- C-H: COc1ccc(N2C[C]2Oc2ccccc2)cc1 + [H] (hydrogen atom); 104.3
- C-H: COc1ccc(N2[CH]C2Oc2ccccc2)cc1 + [H] (hydrogen atom); 104.2
- C-O: C[O] (methoxy radical) + [c]1ccc(N2CC2Oc2ccccc2)cc1; 101.5
- C-H: [CH2]Oc1ccc(N2CC2Oc2ccccc2)cc1 + [H] (hydrogen atom); 97.3
- C-N: COc1cc[c]cc1 + c1ccc(OC2C[N]2)cc1; 97.0
- C-O: COc1ccc(N2[CH]C2)cc1 + [O]c1ccccc1 (phenoxy radical); 74.3
- C-O: [CH3] (methyl radical) + [O]c1ccc(N2CC2Oc2ccccc2)cc1; 60.8

**CC(=O)c1cc(C(C)=O)cc(C(C)C)c1**

- C-H: CC(=O)c1[c]c(C(C)=O)cc(C(C)C)c1 + [H] (hydrogen atom); 111.5
- C-H: CC(=O)c1[c]c(C(C)C)cc(C(C)=O)c1 + [H] (hydrogen atom); 111.2
- C-H: [CH2]C(C)c1cc(C(C)=O)cc(C(C)=O)c1 + [H] (hydrogen atom); 101.5
- C-C: CC(=O)c1c[c]cc(C(C)=O)c1 + C[CH]C (isopropyl radical); 101.5
- C-C: C[C]=O (acetyl radical) + CC(=O)c1c[c]cc(C(C)C)c1; 98.1
- C-H: [CH2]C(=O)c1cc(C(C)=O)cc(C(C)C)c1 + [H] (hydrogen atom); 96.5
- C-H: C[C](C)c1cc(C(C)=O)cc(C(C)=O)c1 + [H] (hydrogen atom); 86.9
- C-C: [CH3] (methyl radical) + CC(=O)c1cc([C]=O)cc(C(C)C)c1; 85.2
- C-C: C[CH]c1cc(C(C)=O)cc(C(C)=O)c1 + [CH3] (methyl radical); 77.0

**CC(=O)c1ccc(C(=O)O)c([N+](=O)[O-])c1**

- C-H: CC(=O)c1[c]c([N+](=O)[O-])c(C(=O)O)cc1 + [H] (hydrogen atom); 114.8
- C-H: CC(=O)c1c[c]c(C(=O)O)c([N+](=O)[O-])c1 + [H] (hydrogen atom); 114.8
- C-H: CC(=O)c1[c]cc(C(=O)O)c([N+](=O)[O-])c1 + [H] (hydrogen atom); 113.3
- O-H: CC(=O)c1ccc(C([O])=O)c([N+](=O)[O-])c1 + [H] (hydrogen atom); 110.9
- C-C: CC(=O)c1cc[c]c([N+](=O)[O-])c1 + O=[C]O; 101.4
- C-C: C[C]=O (acetyl radical) + O=C(O)c1cc[c]cc1[N+](=O)[O-]; 97.7
- C-H: [CH2]C(=O)c1ccc(C(=O)O)c([N+](=O)[O-])c1 + [H] (hydrogen atom); 96.6
- C-C: [CH3] (methyl radical) + O=[C]c1ccc(C(=O)O)c([N+](=O)[O-])c1; 86.7
- C-N: CC(=O)c1c[c]c(C(=O)O)cc1 + O=[N+][O-]; 66.3